Enthalpies of isomers (computed, gas phase, 298.15 K):

C15H19NO4S (±0.3 kcal/mol)

isomer,ΔH relative to the lowest isomer listed (kcal/mol)
O=C(O)[C@@H](Cc1ccccc1)N[C@@H]1SCCC[C@H]1C(=O)O,4.2
O=C(O)[C@H](Cc1ccccc1)N[C@@H]1SCCC[C@H]1C(=O)O,3.5
O=C(O)[C@@H](Cc1ccccc1)N[C@H]1SCCC[C@H]1C(=O)O,2.0
O=C(O)[C@H](Cc1ccccc1)N[C@H]1SCCC[C@H]1C(=O)O,0.0

C10H11NO4 (±0.2 kcal/mol)

isomer,ΔH relative to the lowest isomer listed (kcal/mol)
COc1ccc(/C(CC(=O)O)=N\O)cc1,2.6
COc1ccc(/C(CC(=O)O)=N/O)cc1,0.0

C8H15NO2S (±0.2 kcal/mol)

isomer,ΔH relative to the lowest isomer listed (kcal/mol)
C=C[C@@H](O/C=C\N(C)C)[S@](C)=O,1.7
C=C[C@@H](O/C=C/N(C)C)[S@@](C)=O,1.1
C=C[C@@H](O/C=C\N(C)C)[S@@](C)=O,0.4
C=C[C@@H](O/C=C/N(C)C)[S@](C)=O,0.0

C9H10ClNO2 (±0.6 kcal/mol)

isomer,ΔH relative to the lowest isomer listed (kcal/mol)
COCC(=O)Nc1cccc(Cl)c1,10.9
COc1cccc(NC(=O)CCl)c1,8.4
NCc1cccc(C(=O)OCCl)c1,6.8
NCCOC(=O)c1cccc(Cl)c1,3.9
O=C(CCl)Nc1cccc(CO)c1,2.9
O=C(CCO)Nc1cccc(Cl)c1,0.0

C8H15N3 (±0.5 kcal/mol)

isomer,ΔH relative to the lowest isomer listed (kcal/mol)
CC(C)c1cc(N(C)C)n[nH]1,13.2
CC(C)(C)c1cc(CN)n[nH]1,3.8
CC(C)(C)c1cc(CN)[nH]n1,2.5
CC(C)c1c[nH]c(N(C)C)n1,0.0

C16H30N2O3 (±0.9 kcal/mol)

isomer,ΔH relative to the lowest isomer listed (kcal/mol)
O[C@@H]1COCCN[C@@H]1OC[C@H]1CC[C@@H]2CCNCC[C@@H]2C1,49.4
CC[C@@H]1C[C@H](C(=O)OC)CCCN[C@@H]1OCN1CCCC1,35.0
CN[C@@H]1[C@@H](C(C)(C)CC(N)=O)CCC[C@@H]1[C@](C)(O)C(C)=O,0.0

C10H15FN4OS (±0.3 kcal/mol)

isomer,ΔH relative to the lowest isomer listed (kcal/mol)
COC[C@@]1(NN)C[C@@H]2C[C@H](F)c3snnc3[C@H]21,14.4
COC[C@@]1(NN)C[C@@H]2C[C@@H](F)c3snnc3[C@H]21,13.0
COC[C@@]1(NN)C[C@@H]2C[C@H](F)c3snnc3[C@@H]21,2.3
COC[C@@]1(NN)C[C@@H]2C[C@@H](F)c3snnc3[C@@H]21,0.0

C18H19NO3 (±0.3 kcal/mol)

isomer,ΔH relative to the lowest isomer listed (kcal/mol)
O=C(Nc1ccc2ccccc2c1)[C@@H]1CO[C@@H]2CCO[C@H]2C1,10.8
O=C(Nc1ccc2ccccc2c1)[C@@H]1CO[C@H]2CCO[C@@H]2C1,5.3
O=C(Nc1ccc2ccccc2c1)[C@@H]1CO[C@@H]2CCO[C@@H]2C1,2.0
O=C(Nc1ccc2ccccc2c1)[C@@H]1CO[C@H]2CCO[C@H]2C1,0.0